## Geometry, computed (gas phase, Å, at the energy minimum)

16
C8H6ClN
C 0.85 -1.91 -1.14
H -0.18 -0.95 -2.80
H -1.61 2.85 0.43
C -0.22 0.01 -0.75
H 0.73 -0.06 2.56
C 0.26 0.29 1.64
C -1.06 1.93 0.42
C -0.95 1.21 -0.76
C -0.46 1.47 1.61
C 0.10 -0.95 -1.76
Cl 1.55 -3.33 -1.78
H -1.41 1.57 -1.66
N 1.03 -1.61 0.19
H -0.57 2.05 2.51
C 0.38 -0.42 0.45
H 1.55 -2.17 0.83

Structure: Clc1cc2ccccc2[nH]1

29
C12H14O3
C -1.12 2.24 0.39
H 1.78 -0.10 2.93
C 0.91 -0.33 2.31
C 1.24 -1.58 1.46
H 2.58 1.32 0.95
C -0.11 -1.51 -0.67
H -1.88 -2.77 0.09
H 2.08 -1.35 0.80
C -0.68 -0.43 -3.16
C -0.13 2.95 -0.27
H 1.52 -2.40 2.12
H 0.65 -0.88 -1.09
C -0.78 1.20 1.25
H -0.49 0.44 -2.54
O -2.23 -2.50 -0.83
H 0.09 -0.58 2.98
C -1.28 -1.77 -1.33
H -1.15 -0.13 -4.09
H 1.99 3.17 -0.57
H -2.16 2.50 0.24
C 1.54 1.57 0.79
H 0.25 -0.95 -3.37
C 0.55 0.85 1.46
O -1.61 -1.31 -2.53
O -0.83 -2.70 1.22
C 1.21 2.62 -0.07
H -1.56 0.64 1.76
H -0.39 3.76 -0.93
C 0.04 -2.00 0.67

Structure: CO/C(O)=C/C(=O)CCc1ccccc1

29
C12H14O3
C -0.67 0.24 -1.39
C -1.40 1.34 -0.93
O 0.64 -3.35 -1.01
C 0.69 0.40 -1.64
C -0.16 0.98 2.43
H -1.81 -2.92 -0.57
H 1.27 -0.44 -2.01
H -0.91 -1.60 -2.46
H -1.37 3.40 -0.36
H -1.59 -1.53 0.51
C 1.31 1.62 -1.41
H -2.40 -0.94 -1.80
O -0.22 -0.32 1.82
H -2.46 1.23 -0.75
H 2.37 1.73 -1.61
C 0.92 -0.98 1.67
O 1.89 -0.53 2.49
H 2.70 -1.02 2.30
H -1.18 1.36 2.37
H 2.08 -2.48 0.82
C -1.34 -1.09 -1.60
C -1.22 -2.03 -0.38
H 1.06 3.66 -0.79
C -0.78 2.56 -0.71
C 1.11 -2.00 0.81
H 0.51 1.62 1.87
H 0.15 0.90 3.47
C 0.21 -2.51 -0.22
C 0.58 2.71 -0.95

Structure: CO/C(O)=C\C(=O)CCc1ccccc1

31
C9H18N2O2
H -2.50 -2.54 -1.63
H 0.57 -2.29 0.52
O -0.65 -0.03 -0.34
N 0.86 0.98 2.07
H 1.70 1.34 -2.12
H -0.53 0.83 -2.08
C 1.20 1.16 -1.16
C -2.03 -1.56 -1.64
O 0.80 2.44 -0.68
H -1.38 -1.32 1.74
C 0.04 2.17 1.68
H -2.80 -0.77 0.85
H -0.91 1.93 1.21
H -0.12 2.85 2.52
H -2.42 -2.50 0.93
H 1.52 3.62 0.81
H 0.43 0.14 1.73
H 2.88 1.61 1.67
C -1.16 -1.39 -0.41
C 2.16 0.58 -0.12
C 1.12 2.62 0.69
H -2.81 -0.80 -1.66
C 1.95 1.41 1.14
H 1.99 -0.48 0.04
C -1.99 -1.50 0.86
C -0.01 -2.38 -0.40
N 0.11 0.28 -1.51
H 3.19 0.71 -0.47
H -1.43 -1.48 -2.55
H 0.64 -2.22 -1.25
H -0.40 -3.40 -0.45

Structure: CC(C)(C)ON[C@@H]1C[C@@H]2NC[C@@H]2O1

31
C9H18N2O2
C 0.00 -1.48 1.07
H -1.57 1.79 2.81
C -1.84 -0.07 1.20
N 1.07 -1.14 0.18
C -2.08 0.85 3.02
C 1.35 0.43 -1.57
H -0.56 0.00 -2.48
C -1.28 -0.38 2.54
C 1.18 1.93 -1.76
H -2.05 -2.16 0.68
O 0.07 -0.69 2.31
H 1.93 -1.15 0.73
H 0.82 -0.19 -3.56
C 0.47 -0.34 -2.54
H 0.18 -2.52 1.34
H 3.17 0.29 -2.72
H 1.46 2.22 -2.77
C 2.81 0.04 -1.72
H -1.26 0.78 0.80
H 0.14 2.21 -1.59
H -1.80 -1.25 2.95
H 1.80 2.47 -1.05
H -1.35 -1.21 -0.64
O 0.92 0.23 -0.21
H -2.50 0.83 4.02
H 0.51 -1.40 -2.31
H 3.42 0.56 -0.99
N -3.05 0.45 1.92
H 2.94 -1.04 -1.58
C -1.43 -1.30 0.43
H -3.47 1.24 1.46

Structure: CC(C)(C)ON[C@@H]1C[C@H]2NC[C@@H]2O1

19
C9H5F3N2
N -1.73 -0.23 -0.21
C -1.25 -2.22 -1.44
F -0.11 3.01 1.87
H 2.56 -1.61 -0.91
C -0.79 2.04 1.24
H 1.90 2.00 1.33
H -3.21 -1.40 -1.00
N 0.05 -2.11 -1.33
H -1.63 -3.07 -1.99
F -1.61 1.49 2.15
H 3.45 0.34 0.35
C 0.51 -1.03 -0.63
C 1.90 -0.87 -0.47
C -0.39 -0.09 -0.07
C 2.39 0.21 0.23
C -2.14 -1.27 -0.88
F -1.54 2.63 0.32
C 0.14 1.02 0.64
C 1.50 1.16 0.78

Structure: FC(F)(F)c1cccc2nccnc12